**Isomers (computed, isolated molecules, 298.15 K, from a machine-learned potential, ±0.5 kcal/mol)**

C9H12N2OS:

isomer: ΔH relative to the lowest isomer listed (kcal/mol)
NCSC(=O)Cc1ccc(N)cc1: 0.0
NCC(=O)SCc1ccc(N)cc1: 1.9
NCCC(=O)SCc1ccncc1: 8.4
CN(Cc1ccncc1)C(=O)CS: 8.9
CN(/C=C/C(N)=O)Cc1cccs1: 14.0
NCCOC(=S)Cc1ccncc1: 21.6
C[S@](=O)C/N=C/c1ccc(N)cc1: 29.5
C/N=C(\Cc1ccncc1)[S@](C)=O: 41.9

C9H16O:

O[C@H]1CC[C@@H]2CCCC[C@H]21: 0.0
CC(=O)CC/C=C/C(C)C: 14.6
C=C(C)[C@H](O)/C=C/C(C)C: 29.6
C1COCC[C@H]2CC[C@@H]2C1: 31.8

C11H11NO3:

N#C[C@](O)(CC(=O)O)Cc1ccccc1: 0.0
COc1ccc(C[C@H](C#N)C(=O)O)cc1: 13.2

C15H22FN3O4:

CCCC(C)(C)[C@]1(F)[C@H](O)O[C@H](OC(=O)c2cnnnc2)[C@H]1C: 0.0
CCCC(C)(C)[C@]1(F)[C@H](O)O[C@@H](OC(=O)c2cnnnc2)[C@H]1C: 0.6
CCCC(C)(C)[C@]1(F)[C@@H](C)[C@@H](OC(=O)c2cnnnc2)O[C@H]1O: 1.7
CCCC(C)(C)[C@]1(F)[C@@H](O)O[C@H](OC(=O)c2cnnnc2)[C@@H]1C: 3.7